Heats of reaction, calculated (gas phase, 298.15 K, machine-learned potential, ±3 kJ/mol)

reaction: type | reaction enthalpy (kJ/mol)
CC(=O)NC1CCOC1SC(N)=O + methane, C = ethane, CC + NC(=O)SC1OCCC1NC=O: exchange of groups with methane | 38.0
CC(=O)NC1CCOC1SC(N)=O + water, O = CC(=O)NC1CCOC1SC(=O)O + ammonia, N: hydrolysis of the C(=O)-N bond | 15.3